Tautomeric equilibria (computed, gas phase, 298.15 K, from a machine-learned potential, ±3 kJ/mol)

tautomer A: tautomer B, ΔH (A to B) (kJ/mol), ΔG (A to B) (kJ/mol)
COc1ccc(C2CC(O)=NC2=O)cc1: COc1ccc(C2CC(=O)NC2=O)cc1, -66.4, -66.8
COc1ccc(C2C=C(O)N=C2O)cc1: COc1ccc(C2CC(=O)NC2=O)cc1, -136.1, -136.0
COc1ccc(C2CC(=O)N=C2O)cc1: COc1ccc(C2CC(=O)NC2=O)cc1, -65.1, -65.6
COc1ccc(C2=C(O)N=C(O)C2)cc1: COc1ccc(C2CC(=O)NC2=O)cc1, -112.1, -112.6
CP(C)c1cc(O)[nH]c1O: CP(C)C1CC(=O)NC1=O, -137.9, -133.0
CP(C)C1C=C(O)N=C1O: CP(C)C1CC(=O)NC1=O, -136.2, -135.7
CP(C)C1=C(O)N=C(O)C1: CP(C)C1CC(=O)NC1=O, -132.1, -130.8
CP(C)C1=C(O)NC(=O)C1: CP(C)C1CC(=O)NC1=O, -78.0, -74.7
CS(=O)(=O)c1c(O)[nH]c(O)c1C(F)(F)F: CS(=O)(=O)C1C(=O)NC(=O)C1C(F)(F)F, -94.3, -95.3
CS(=O)(=O)C1C(=O)N=C(O)C1C(F)(F)F: CS(=O)(=O)C1C(=O)NC(=O)C1C(F)(F)F, -63.1, -63.3
CS(=O)(=O)C1C(O)=NC(=O)C1C(F)(F)F: CS(=O)(=O)C1C(=O)NC(=O)C1C(F)(F)F, -71.9, -73.5
CS(=O)(=O)C1C(=O)NC(O)=C1C(F)(F)F: CS(=O)(=O)C1C(=O)NC(=O)C1C(F)(F)F, -80.7, -80.2
CS(=O)(=O)C1C(O)=NC(=O)C1c1ccc(Cl)cc1: CS(=O)(=O)C1C(=O)NC(=O)C1c1ccc(Cl)cc1, -74.2, -74.3
CS(=O)(=O)C1C(=O)N=C(O)C1c1ccc(Cl)cc1: CS(=O)(=O)C1C(=O)NC(=O)C1c1ccc(Cl)cc1, -61.9, -61.7
CS(=O)(=O)c1c(O)[nH]c(O)c1-c1ccc(Cl)cc1: CS(=O)(=O)C1C(=O)NC(=O)C1c1ccc(Cl)cc1, -91.4, -91.3
CS(=O)(=O)C1=C(O)NC(=O)C1c1ccc(Cl)cc1: CS(=O)(=O)C1C(=O)NC(=O)C1c1ccc(Cl)cc1, -52.1, -52.9
CS(=O)(=O)C1C(=O)NC(=O)C1=C1C=CNC=C1: CS(=O)(=O)C1C(=O)NC(=O)C1c1ccncc1, -24.8, -25.0
CS(=O)(=O)C1C(O)=NC(O)=C1c1ccncc1: CS(=O)(=O)C1C(=O)NC(=O)C1c1ccncc1, -105.7, -107.2
CS(=O)(=O)c1c(O)[nH]c(O)c1-c1ccncc1: CS(=O)(=O)C1C(=O)NC(=O)C1c1ccncc1, -90.0, -90.2
CS(=O)(=O)C1=C(O)NC(=O)C1c1ccncc1: CS(=O)(=O)C1C(=O)NC(=O)C1c1ccncc1, -52.4, -52.5
CS(=O)(=O)C1CC(O)=NC1=O: CS(=O)(=O)C1CC(=O)NC1=O, -62.0, -62.3
CS(=O)(=O)C1CC(=O)N=C1O: CS(=O)(=O)C1CC(=O)NC1=O, -75.6, -77.0
CS(=O)(=O)C1=C(O)NC(=O)C1: CS(=O)(=O)C1CC(=O)NC1=O, -57.7, -58.3
CS(=O)(=O)C1C=C(O)N=C1O: CS(=O)(=O)C1CC(=O)NC1=O, -129.2, -130.7